Computed reaction energies (isolated molecules, 298.15 K, ±0.5 to 1 kcal/mol)

reaction: ΔH (kcal/mol) | ΔG (kcal/mol)
- CC(C)CC(=O)Cc1ccc(C(F)(F)F)cc1 + nitric acid, O[N+](=O)[O-] ⇌ CC(C)CC(=O)Cc1ccc(C(F)(F)F)c([N+](=O)[O-])c1 + water, O: -22.0 | -20.0
- CC(C)CC(=O)Cc1ccc(C(F)(F)F)cc1 + methane, C ⇌ ethane, CC + CCCC(=O)Cc1ccc(C(F)(F)F)cc1: 4.4 | 3.2
- CC(C)CC(=O)Cc1ccc(C(F)(F)F)cc1 + hydrogen, [H][H] ⇌ CC(C)CC(O)Cc1ccc(C(F)(F)F)cc1: -13.4 | -4.7
- CC(C)CC(=O)Cc1ccc(C(F)(F)F)cc1 + chlorine, ClCl ⇌ CC(C)CC(=O)Cc1ccc(C(F)(F)F)cc1Cl + hydrogen chloride, Cl: -28.7 | -27.8
- CCc1cccc(SC)c1 + chlorine, ClCl ⇌ CCc1ccc(Cl)c(SC)c1 + hydrogen chloride, Cl: -27.8 | -27.5
- CCc1cccc(SC)c1 + nitric acid, O[N+](=O)[O-] ⇌ CCc1cccc(SC)c1[N+](=O)[O-] + water, O: -25.9 | -24.5
- CCc1cccc(SC)c1 + methane, C ⇌ ethane, CC + CSc1cccc(C)c1: 3.6 | 1.9
- CCc1cccc(SC)c1 + chlorine, ClCl ⇌ CSc1cccc(CCCl)c1 + hydrogen chloride, Cl: -28.8 | -28.3
- COP(=O)(OC)C1CCCC(NC(C)=O)C1 + chlorine, ClCl ⇌ COP(=O)(OC)C1CCCC(NC(=O)CCl)C1 + hydrogen chloride, Cl: -27.0 | -25.7
- COP(=O)(OC)C1CCCC(NC(C)=O)C1 + water, O ⇌ acetic acid, CC(=O)O + COP(=O)(OC)C1CCCC(N)C1: 6.2 | 5.1
- COP(=O)(OC)C1CCCC(NC(C)=O)C1 + methane, C ⇌ ethane, CC + COP(=O)(OC)C1CCCC(NC=O)C1: 9.4 | 8.9
- COP(=O)(OC)C1CCCC(NC(C)=O)C1 + chlorine, ClCl ⇌ COP(=O)(OC)C1CCC(Cl)C(NC(C)=O)C1 + hydrogen chloride, Cl: -31.6 | -30.6
- FC(F)(F)CC=NCCl + hydrogen, [H][H] ⇌ FC(F)(F)CCNCCl: -27.8 | -18.4
- FC(F)(F)CC=NCCl + water, O ⇌ OCN=CCC(F)(F)F + hydrogen chloride, Cl: 1.1 | 1.8
- FC(F)(F)CC=NCCl + chlorine, ClCl ⇌ FC(F)(F)C(Cl)C=NCCl + hydrogen chloride, Cl: -23.1 | -22.3
- FC(F)(F)CC=NCCl + chlorine, ClCl ⇌ FC(F)(F)CC=NC(Cl)Cl + hydrogen chloride, Cl: -27.9 | -27.0
- OCc1ccc(-c2ccccc2)s1 + nitric acid, O[N+](=O)[O-] ⇌ O=[N+]([O-])c1cc(CO)sc1-c1ccccc1 + water, O: -25.9 | -24.3
- OCc1ccc(-c2ccccc2)s1 + chlorine, ClCl ⇌ OCc1ccc(-c2ccccc2Cl)s1 + hydrogen chloride, Cl: -27.3 | -26.5
- OCc1ccc(-c2ccccc2)s1 + nitric acid, O[N+](=O)[O-] ⇌ O=[N+]([O-])c1cc(-c2ccccc2)sc1CO + water, O: -30.5 | -28.2
- OCc1ccc(-c2ccccc2)s1 ⇌ O=Cc1ccc(-c2ccccc2)s1 + hydrogen, [H][H]: 13.4 | 5.3
- CN=C(O)COC + methane, C ⇌ CCOC + CN=CO: 5.1 | 3.5
- CN=C(O)COC + methane, C ⇌ CN=C(C)O + dimethyl ether, COC: 4.0 | 1.8
- CN=C(O)COC + chlorine, ClCl ⇌ CN=C(O)C(Cl)OC + hydrogen chloride, Cl: -31.3 | -31.0
- CN=C(O)COC + hydrogen, [H][H] ⇌ CNC(O)COC: -14.9 | -5.8
- C=CC(CC#N)CCC(C)(C)C + methane, C ⇌ C=CC(C)CC#N + CCC(C)(C)C: 3.0 | 0.5
- C=CC(CC#N)CCC(C)(C)C + hydrogen chloride, Cl ⇌ CC(Cl)C(CC#N)CCC(C)(C)C: -17.2 | -5.7
- C=CC(CC#N)CCC(C)(C)C + hydrogen bromide, Br ⇌ CC(C)(C)CCC(CC#N)CCBr: -17.4 | -5.9
- C=CC(CC#N)CCC(C)(C)C + water, O ⇌ CC(O)C(CC#N)CCC(C)(C)C: -11.8 | 0.1
- C=C(Cl)C=CCOC + hydrogen chloride, Cl ⇌ COCC=CC(C)(Cl)Cl: -10.1 | 0.7
- C=C(Cl)C=CCOC + ethylene, C=C ⇌ COCC1C=C(Cl)CCC1: -41.7 | -27.8
- C=C(Cl)C=CCOC + hydrogen bromide, Br ⇌ COCC=CC(C)(Cl)Br: -11.8 | -1.0
- C=C(Cl)C=CCOC + chlorine, ClCl ⇌ C=C(Cl)C=CC(Cl)OC + hydrogen chloride, Cl: -33.3 | -32.4
- FCCc1cccs1 + methane, C ⇌ CCF + 2-methylthiophene, Cc1cccs1: 1.9 | -0.2
- FCCc1cccs1 + chlorine, ClCl ⇌ FCCc1ccc(Cl)s1 + hydrogen chloride, Cl: -25.2 | -24.8
- FCCc1cccs1 + nitric acid, O[N+](=O)[O-] ⇌ O=[N+]([O-])c1ccc(CCF)s1 + water, O: -26.5 | -24.9
- FCCc1cccs1 + chlorine, ClCl ⇌ FCCc1cc(Cl)cs1 + hydrogen chloride, Cl: -27.6 | -27.1
- Oc1ccc2cccc(Br)c2c1 + chlorine, ClCl ⇌ Oc1cc(Cl)c2cccc(Br)c2c1 + hydrogen chloride, Cl: -28.4 | -27.9
- Oc1ccc2cccc(Br)c2c1 + chlorine, ClCl ⇌ Oc1ccc2cccc(Br)c2c1Cl + hydrogen chloride, Cl: -22.0 | -21.1
- Oc1ccc2cccc(Br)c2c1 + hydrogen chloride, Cl ⇌ Oc1ccc2cccc(Cl)c2c1 + hydrogen bromide, Br: 1.0 | 1.0
- Oc1ccc2cccc(Br)c2c1 + nitric acid, O[N+](=O)[O-] ⇌ O=[N+]([O-])c1cc(O)cc2c(Br)cccc12 + water, O: -25.1 | -23.7
- CN(C)CS(=O)(=O)NCN + chlorine, ClCl ⇌ CN(C)CS(=O)(=O)NC(N)Cl + hydrogen chloride, Cl: -31.6 | -31.1
- CN(C)CS(=O)(=O)NCN + chlorine, ClCl ⇌ CN(CCl)CS(=O)(=O)NCN + hydrogen chloride, Cl: -30.2 | -29.9